Bond lengths and angles (computed, isolated molecules, atoms numbered as in the SMILES, hydrogens last)

C[S@](=O)[C@@H]1C=C[C@@H](B(O)O)C=C1

bond,length (Å)
C1-S2,1.793
S2=O3,1.483
S2-C4,1.853
C4-C5,1.490
C5=C6,1.335
C6-C7,1.504
C7-B8,1.593
B8-O9,1.362
B8-O10,1.358
C7-C11,1.496
C11=C12,1.337
C12-C4,1.493

angle,value (degrees)
C1-S2-O3,106.7
C1-S2-C4,97.9
O3-S2-C4,106.1
S2-C4-C5,110.7
S2-C4-C12,109.7
C5-C4-C12,113.9
C4-C5-C6,122.8
C5-C6-C7,123.9
C6-C7-B8,106.9
C6-C7-C11,112.0
B8-C7-C11,111.7
C7-B8-O9,122.6
C7-B8-O10,118.2
O9-B8-O10,119.1

CC(C)[C@H]1CCC[C@H]2N[C@H]2C1

bond,length (Å)
C1-C2,1.525
C2-C3,1.526
C2-C4,1.540
C4-C5,1.533
C5-C6,1.530
C6-C7,1.530
C7-C8,1.506
C8-N9,1.475
N9-C10,1.474
C10-C11,1.505
C11-C4,1.536
C10-C8,1.475

angle,value (degrees)
C1-C2-C3,110.2
C1-C2-C4,111.7
C3-C2-C4,113.1
C2-C4-C5,110.6
C2-C4-C11,112.7
C5-C4-C11,111.7
C4-C5-C6,117.2
C5-C6-C7,114.5
C6-C7-C8,111.8
C7-C8-N9,117.7
C7-C8-C10,120.5
N9-C8-C10,60.0
C8-N9-C10,60.0
N9-C10-C11,117.7

CC(C)[C@H]1CCC[C@@H]2N[C@H]2C1

bond,length (Å)
C1-C2,1.526
C2-C3,1.525
C2-C4,1.541
C4-C5,1.554
C5-C6,1.551
C6-C7,1.553
C7-C8,1.498
C8-N9,1.477
N9-C10,1.476
C10-C11,1.497
C11-C4,1.548
C10-C8,1.462

angle,value (degrees)
C1-C2-C3,110.0
C1-C2-C4,113.4
C3-C2-C4,112.1
C2-C4-C5,110.3
C2-C4-C11,112.6
C5-C4-C11,115.4
C4-C5-C6,118.6
C5-C6-C7,116.1
C6-C7-C8,105.3
C7-C8-N9,128.2
C7-C8-C10,115.7
N9-C8-C10,60.3
C8-N9-C10,59.3
N9-C10-C11,132.3